# Calculated deprotonation enthalpies of O=CC1C=CCC=C1 (gas phase, 298.15 K, ±0.5 kcal/mol)

ion formed: atom; deprotonation enthalpy (kcal/mol)
- O=C[C-]1C=CCC=C1: C; 341.8